Vibrations of O=C(CF)OCCl, C3H4ClFO2, computed (isolated molecules, harmonic)

Frequencies (harmonic, cm-1): 46, 84, 92, 200, 324, 415, 496, 586, 682, 769, 841, 1028, 1045, 1068, 1122, 1281, 1289, 1305, 1383, 1409, 1487, 1491, 1822, 3077, 3128, 3133, 3212
Zero-point energy: 2.034 eV
Entropy at 298.15 K (vibrations below 60 cm^-1 counted as 60): 366.0 J/(mol K)
Rotational constants (GHz): 4.410, 1.150, 1.031